**Calculated geometry (isolated molecules, Å, at the energy minimum)**

48
C15H24N3O4PS
C -2.100 -0.637 -3.318
C 1.593 1.404 -0.265
H 5.169 -2.661 -0.735
H 0.190 1.842 1.307
C -1.397 3.371 0.209
H -2.938 -1.194 -3.732
N -0.734 0.497 3.014
O 3.667 -1.405 -2.578
C 4.089 -2.729 -0.631
H 3.827 -2.734 0.425
O -2.794 -1.510 -0.964
O -1.079 -2.756 -2.255
C 0.441 1.017 0.648
H -1.414 -1.146 5.867
O 0.918 -0.065 1.488
H -1.519 0.162 0.595
H -3.725 0.717 -1.047
C 0.720 -0.134 -2.054
C -0.351 -0.573 -1.062
H -2.393 0.383 -3.081
N 0.079 -1.703 4.542
C 1.964 0.340 -1.295
H 1.287 2.301 -0.809
C -1.323 0.181 4.180
C 0.662 -1.401 3.398
H 2.464 1.666 0.337
P -1.645 2.001 -0.994
C -0.926 -0.903 4.934
H -1.260 -0.654 -4.004
H -1.649 3.080 1.229
H 1.003 -0.956 -2.712
C 3.461 -1.587 -1.390
H 2.658 0.764 -2.019
H -4.012 2.463 -0.920
N 2.656 -0.768 -0.663
H 1.476 -2.027 3.054
H -3.522 1.526 0.509
H 0.345 0.690 -2.664
H 2.457 -0.977 0.298
S -1.659 -1.510 -1.845
C -3.394 1.636 -0.569
H 3.768 -3.664 -1.085
H -0.379 3.755 0.178
C -0.803 0.560 -0.125
H 0.068 -1.370 -0.437
H -2.132 0.822 4.502
H -2.061 4.179 -0.099
C 0.248 -0.294 2.637

Structure: CC(=O)N[C@H]1C[C@H](S(C)(=O)=O)[C@H](P(C)C)[C@@H](Oc2cnccn2)C1